Enthalpies of isomers (computed, gas phase, 298.15 K, ±0.013 eV):

C17H20FN3O:

| isomer | relative enthalpy (eV) |
| --- | --- |
| CC(C)c1cccc(N(C)c2ccnnc2)c1O[C@H]1C[C@@H]1F | 0.000 |
| CC(C)c1cccc(N(C)c2ccnnc2)c1O[C@H]1C[C@H]1F | 0.076 |

C17H24N2S:

| isomer | relative enthalpy (eV) |
| --- | --- |
| CN(c1cccc2c1CCCC2)[C@H]1CS[C@H]2NCC[C@@H]12 | 0.000 |
| CN(c1cccc2c1CCCC2)[C@H]1CS[C@@H]2NCC[C@@H]21 | 0.041 |
| CN(c1cccc2c1CCCC2)[C@H]1CS[C@H]2NCC[C@H]12 | 0.445 |
| CN(c1cccc2c1CCCC2)[C@H]1CS[C@@H]2NCC[C@H]21 | 0.538 |

C12H13ClN6O2S:

| isomer | relative enthalpy (eV) |
| --- | --- |
| CO[C@H]1C[C@H]1NC(=O)c1cnccc1N(CCl)c1nnns1 | 0.000 |
| CO[C@H]1C[C@@H]1NC(=O)c1cnccc1N(CCl)c1nnns1 | 0.068 |

C13H15NO:

| isomer | relative enthalpy (eV) |
| --- | --- |
| O=C(CCc1ccccc1)/N=C/C1CC1 | 0.000 |
| O=C(CCc1ccccc1)/N=C\C1CC1 | 0.007 |